Effects of one substituent (calculated, isolated molecules, 298.15 K, ±2 kJ/mol)

Bond dissociation enthalpy

substituent: molecule, product, bond dissociation enthalpy (kJ/mol)
H: OCc1ccncn1, OCc1[c]cncn1 + [H], 478
isopropyl: CC(C)c1nccc(CO)n1, CC(C)c1nc[c]c(CO)n1 + [H], 480
tert-butyl: CC(C)(C)c1nccc(CO)n1, CC(C)(C)c1nc[c]c(CO)n1 + [H], 480
ethyl: CCc1nccc(CO)n1, CCc1nc[c]c(CO)n1 + [H], 480
acetyl: CC(=O)c1nccc(CO)n1, CC(=O)c1nc[c]c(CO)n1 + [H], 480
benzyl: OCc1ccnc(Cc2ccccc2)n1, OCc1[c]cnc(Cc2ccccc2)n1 + [H], 480
methyl: Cc1nccc(CO)n1, Cc1nc[c]c(CO)n1 + [H], 480
methoxycarbonyl: COC(=O)c1nccc(CO)n1, COC(=O)c1nc[c]c(CO)n1 + [H], 480
formyl: O=Cc1nccc(CO)n1, O=Cc1nc[c]c(CO)n1 + [H], 480
aminomethyl: NCc1nccc(CO)n1, NCc1nc[c]c(CO)n1 + [H], 480
ethynyl: C#Cc1nccc(CO)n1, C#Cc1nc[c]c(CO)n1 + [H], 481
vinyl: C=Cc1nccc(CO)n1, C=Cc1nc[c]c(CO)n1 + [H], 481
carbamoyl: NC(=O)c1nccc(CO)n1, NC(=O)c1nc[c]c(CO)n1 + [H], 481
cyclopropyl: OCc1ccnc(C2CC2)n1, OCc1[c]cnc(C2CC2)n1 + [H], 481
phenyl: OCc1ccnc(-c2ccccc2)n1, OCc1[c]cnc(-c2ccccc2)n1 + [H], 481
methylsulfonyl: CS(=O)(=O)c1nccc(CO)n1, CS(=O)(=O)c1nc[c]c(CO)n1 + [H], 482
trifluoromethyl: OCc1ccnc(C(F)(F)F)n1, OCc1[c]cnc(C(F)(F)F)n1 + [H], 482
cyano: N#Cc1nccc(CO)n1, N#Cc1nc[c]c(CO)n1 + [H], 482
hydroxymethyl: OCc1ccnc(CO)n1, OCc1[c]cnc(CO)n1 + [H], 482
carboxy: O=C(O)c1nccc(CO)n1, O=C(O)c1nc[c]c(CO)n1 + [H], 482
methylthio: CSc1nccc(CO)n1, CSc1nc[c]c(CO)n1 + [H], 482
bromo: OCc1ccnc(Br)n1, OCc1[c]cnc(Br)n1 + [H], 483
mercapto: OCc1ccnc(S)n1, OCc1[c]cnc(S)n1 + [H], 483
chloro: OCc1ccnc(Cl)n1, OCc1[c]cnc(Cl)n1 + [H], 484
acetoxy: CC(=O)Oc1nccc(CO)n1, CC(=O)Oc1nc[c]c(CO)n1 + [H], 484
nitro: O=[N+]([O-])c1nccc(CO)n1, O=[N+]([O-])c1nc[c]c(CO)n1 + [H], 484
dimethylamino: CN(C)c1nccc(CO)n1, CN(C)c1nc[c]c(CO)n1 + [H], 485
amino: Nc1nccc(CO)n1, Nc1nc[c]c(CO)n1 + [H], 485
methoxy: COc1nccc(CO)n1, COc1nc[c]c(CO)n1 + [H], 485
acetamido: CC(=O)Nc1nccc(CO)n1, CC(=O)Nc1nc[c]c(CO)n1 + [H], 486
hydroxy: OCc1ccnc(O)n1, OCc1[c]cnc(O)n1 + [H], 486
fluoro: OCc1ccnc(F)n1, OCc1[c]cnc(F)n1 + [H], 486

ethynyl: C#CN1CCC(NC(C)=O)CC1, C#CN1[CH]CC(NC(C)=O)CC1 + [H], 377
isopropyl: CC(=O)NC1CCN(C(C)C)CC1, CC(=O)NC1C[CH]N(C(C)C)CC1 + [H], 380
phenyl: CC(=O)NC1CCN(c2ccccc2)CC1, CC(=O)NC1C[CH]N(c2ccccc2)CC1 + [H], 381
acetyl: CC(=O)NC1CCN(C(C)=O)CC1, CC(=O)NC1C[CH]N(C(C)=O)CC1 + [H], 382
benzyl: CC(=O)NC1CCN(Cc2ccccc2)CC1, CC(=O)NC1C[CH]N(Cc2ccccc2)CC1 + [H], 382
acetamido: CC(=O)NC1CCN(NC(C)=O)CC1, CC(=O)NC1C[CH]N(NC(C)=O)CC1 + [H], 383
methyl: CC(=O)NC1CCN(C)CC1, CC(=O)NC1C[CH]N(C)CC1 + [H], 385
ethyl: CCN1CCC(NC(C)=O)CC1, CCN1[CH]CC(NC(C)=O)CC1 + [H], 385
dimethylamino: CC(=O)NC1CCN(N(C)C)CC1, CC(=O)NC1C[CH]N(N(C)C)CC1 + [H], 386
H: CC(=O)NC1CCNCC1, CC(=O)NC1C[CH]NCC1 + [H], 386
cyclopropyl: CC(=O)NC1CCN(C2CC2)CC1, CC(=O)NC1C[CH]N(C2CC2)CC1 + [H], 387
carbamoyl: CC(=O)NC1CCN(C(N)=O)CC1, CC(=O)NC1C[CH]N(C(N)=O)CC1 + [H], 388
methoxycarbonyl: COC(=O)N1CCC(NC(C)=O)CC1, COC(=O)N1[CH]CC(NC(C)=O)CC1 + [H], 388
amino: CC(=O)NC1CCN(N)CC1, CC(=O)NC1C[CH]N(N)CC1 + [H], 389
tert-butyl: CC(=O)NC1CCN(C(C)(C)C)CC1, CC(=O)NC1C[CH]N(C(C)(C)C)CC1 + [H], 391
mercapto: CC(=O)NC1CCN(S)CC1, CC(=O)NC1C[CH]N(S)CC1 + [H], 392
nitro: CC(=O)NC1CCN([N+](=O)[O-])CC1, CC(=O)NC1C[CH]N([N+](=O)[O-])CC1 + [H], 392
formyl: CC(=O)NC1CCN(C=O)CC1, CC(=O)NC1C[CH]N(C=O)CC1 + [H], 393
methylthio: CSN1CCC(NC(C)=O)CC1, CSN1[CH]CC(NC(C)=O)CC1 + [H], 393
carboxy: CC(=O)NC1CCN(C(=O)O)CC1, CC(=O)NC1C[CH]N(C(=O)O)CC1 + [H], 394
hydroxy: CC(=O)NC1CCN(O)CC1, CC(=O)NC1C[CH]N(O)CC1 + [H], 394
acetoxy: CC(=O)NC1CCN(OC(C)=O)CC1, CC(=O)NC1C[CH]N(OC(C)=O)CC1 + [H], 394
methylsulfonyl: CC(=O)NC1CCN(S(C)(=O)=O)CC1, CC(=O)NC1C[CH]N(S(C)(=O)=O)CC1 + [H], 395
aminomethyl: CC(=O)NC1CCN(CN)CC1, CC(=O)NC1C[CH]N(CN)CC1 + [H], 396
cyano: CC(=O)NC1CCN(C#N)CC1, CC(=O)NC1C[CH]N(C#N)CC1 + [H], 396
vinyl: C=CN1CCC(NC(C)=O)CC1, C=CN1[CH]CC(NC(C)=O)CC1 + [H], 397
methoxy: CON1CCC(NC(C)=O)CC1, CON1[CH]CC(NC(C)=O)CC1 + [H], 397
trifluoromethyl: CC(=O)NC1CCN(C(F)(F)F)CC1, CC(=O)NC1C[CH]N(C(F)(F)F)CC1 + [H], 398

Deprotonation enthalpy

substituent: molecule, product, deprotonation enthalpy (kJ/mol)
cyano: CC(=O)NCC(C#N)CC=O, CC(=O)NCC(C#N)[CH-]C=O, 1418
hydroxy: CC(=O)NCC(O)CC=O, CC(=O)NCC(O)[CH-]C=O, 1431
dimethylamino: CC(=O)NCC(CC=O)N(C)C, CC(=O)NCC([CH-]C=O)N(C)C, 1440
isopropyl: CC(=O)NCC(CC=O)C(C)C, CC(=O)NCC([CH-]C=O)C(C)C, 1442
methyl: CC(=O)NCC(C)CC=O, CC(=O)NCC(C)[CH-]C=O, 1445
H: CC(=O)NCCCC=O, CC(=O)NCC[CH-]C=O, 1448